Vibrations (calculated, isolated molecules, harmonic):

COC(=O)[C@@H]1CCC[C@H](C2CC2)C1, C11H18O2

Harmonic vibrations (cm^-1): 27, 63, 81, 111, 124, 150, 163, 212, 250, 254, 308, 322, 379, 389, 445, 467, 485, 512, 717, 764, 782, 810, 830, 844, 874, 886, 912, 924, 935, 970, 981, 1008, 1048, 1054, 1061, 1073, 1090, 1125, 1137, 1139, 1165, 1179, 1186, 1202, 1214, 1224, 1227, 1250, 1275, 1293, 1305, 1319, 1348, 1353, 1376, 1382, 1386, 1416, 1437, 1473, 1479, 1488, 1491, 1496, 1496, 1508, 1509, 1519, 1790, 2983, 3010, 3016, 3019, 3036, 3045, 3064, 3072, 3079, 3084, 3093, 3138, 3140, 3145, 3145, 3177, 3224, 3238
Zero-point energy: 725 kJ/mol
Entropy at 298.15 K (vibrations below 60 cm^-1 counted as 60): 477.0 J/(mol K)
Rotational constants (GHz): 1.297, 0.443, 0.351

C1CC[C@@H]2CCC[C@@]23CCCS[C@H]3CC1, C14H24S

Harmonic vibrations (cm^-1): 22, 113, 118, 139, 160, 191, 229, 254, 282, 288, 310, 329, 345, 367, 406, 425, 451, 464, 490, 526, 656, 684, 706, 719, 735, 748, 788, 814, 840, 842, 868, 894, 908, 927, 932, 942, 972, 985, 997, 1026, 1038, 1052, 1069, 1081, 1084, 1090, 1108, 1124, 1134, 1154, 1176, 1186, 1214, 1218, 1229, 1242, 1254, 1271, 1279, 1284, 1286, 1305, 1318, 1324, 1333, 1333, 1343, 1350, 1372, 1376, 1383, 1386, 1388, 1397, 1400, 1405, 1471, 1481, 1486, 1488, 1490, 1492, 1499, 1504, 1508, 1512, 1524, 3014, 3015, 3016, 3024, 3028, 3029, 3030, 3036, 3042, 3051, 3052, 3058, 3059, 3064, 3067, 3069, 3074, 3078, 3081, 3087, 3091, 3104, 3107, 3121
Zero-point energy: 943 kJ/mol
Entropy at 298.15 K (vibrations below 60 cm^-1 counted as 60): 477.0 J/(mol K)
Rotational constants (GHz): 0.671, 0.575, 0.371

C1CC[C@@H]2CCC[C@]23CCCS[C@@H]3CC1, C14H24S

Harmonic vibrations (cm^-1): 102, 118, 125, 135, 173, 193, 227, 250, 266, 308, 318, 324, 355, 385, 398, 422, 430, 476, 526, 538, 625, 646, 686, 706, 741, 763, 797, 813, 831, 840, 844, 895, 911, 928, 933, 957, 976, 990, 1003, 1019, 1038, 1048, 1060, 1075, 1094, 1103, 1113, 1128, 1135, 1155, 1175, 1184, 1212, 1214, 1222, 1242, 1260, 1266, 1274, 1282, 1300, 1312, 1322, 1324, 1327, 1331, 1342, 1349, 1364, 1381, 1387, 1391, 1394, 1401, 1412, 1415, 1470, 1482, 1483, 1492, 1494, 1495, 1502, 1504, 1509, 1524, 1525, 3009, 3015, 3018, 3028, 3031, 3033, 3036, 3036, 3038, 3040, 3045, 3054, 3055, 3059, 3060, 3075, 3076, 3083, 3087, 3092, 3103, 3106, 3120, 3130
Zero-point energy: 945 kJ/mol
Entropy at 298.15 K (vibrations below 60 cm^-1 counted as 60): 471.2 J/(mol K)
Rotational constants (GHz): 0.695, 0.546, 0.378

C1CC[C@@H]2CCC[C@]23CCCS[C@H]3CC1, C14H24S

Harmonic vibrations (cm^-1): 91, 102, 125, 156, 187, 198, 238, 252, 258, 267, 310, 342, 351, 376, 398, 426, 446, 466, 523, 544, 601, 639, 692, 708, 739, 779, 794, 810, 844, 847, 863, 898, 905, 922, 934, 935, 977, 993, 1013, 1037, 1046, 1051, 1056, 1078, 1095, 1098, 1112, 1124, 1139, 1161, 1170, 1194, 1212, 1226, 1232, 1254, 1260, 1265, 1287, 1290, 1297, 1304, 1316, 1323, 1330, 1342, 1352, 1357, 1372, 1380, 1386, 1388, 1392, 1394, 1401, 1419, 1468, 1481, 1488, 1489, 1493, 1495, 1500, 1504, 1510, 1512, 1525, 3010, 3012, 3014, 3019, 3025, 3030, 3032, 3032, 3036, 3041, 3045, 3046, 3055, 3057, 3060, 3067, 3070, 3077, 3080, 3083, 3083, 3102, 3105, 3128
Zero-point energy: 944 kJ/mol
Entropy at 298.15 K (vibrations below 60 cm^-1 counted as 60): 472.0 J/(mol K)
Rotational constants (GHz): 0.674, 0.540, 0.397

COC(=O)C[C@@H](C)CCl, C6H11ClO2

Harmonic vibrations (cm^-1): 30, 51, 128, 144, 162, 182, 220, 236, 299, 322, 370, 453, 511, 605, 714, 716, 852, 886, 909, 952, 983, 1041, 1072, 1102, 1176, 1186, 1203, 1216, 1238, 1260, 1320, 1337, 1376, 1418, 1420, 1464, 1481, 1492, 1497, 1508, 1509, 1512, 1788, 3039, 3040, 3054, 3067, 3099, 3104, 3117, 3121, 3149, 3170, 3182
Zero-point energy: 439 kJ/mol
Entropy at 298.15 K (vibrations below 60 cm^-1 counted as 60): 426.2 J/(mol K)
Rotational constants (GHz): 2.176, 0.742, 0.656

CP(C)C1=C[C@@H](c2ccc(C#N)cc2)C1, C13H14NP

Harmonic vibrations (cm^-1): 17, 34, 38, 84, 115, 126, 166, 180, 189, 195, 241, 270, 278, 307, 359, 407, 426, 474, 494, 536, 557, 568, 650, 682, 688, 733, 744, 796, 824, 848, 852, 858, 883, 901, 920, 932, 965, 975, 977, 992, 1013, 1040, 1104, 1122, 1132, 1192, 1197, 1209, 1221, 1226, 1262, 1299, 1314, 1326, 1328, 1366, 1444, 1466, 1468, 1475, 1477, 1480, 1545, 1602, 1613, 1659, 2279, 3028, 3031, 3053, 3058, 3111, 3119, 3119, 3128, 3129, 3180, 3182, 3188, 3206, 3208
Zero-point energy: 609 kJ/mol
Entropy at 298.15 K (vibrations below 60 cm^-1 counted as 60): 518.8 J/(mol K)
Rotational constants (GHz): 1.451, 0.213, 0.200